# Conformers (calculated, gas phase, atoms numbered as in the SMILES, hydrogens last, from a machine-learned potential, ±0.4 kJ/mol)

## O=[N+]([O-])c1ccc([C@H]2CC[C@H]([C@@H]3CO3)CC2)cc1

conformer	shape	ΔE (kJ/mol)
1	O1-N2-C4-C5 -180°; C6-C7-C8-C9 120°; C10-C11-C12-C13 143°; C7 on C8 equatorial; C12 on C11 equatorial	0.00
2	O1-N2-C4-C5 -180°; C6-C7-C8-C9 -61°; C10-C11-C12-C13 19°; C7 on C8 equatorial; C12 on C11 equatorial	2.80
3	O1-N2-C4-C5 -179°; C6-C7-C8-C9 121°; C10-C11-C12-C13 -99°; C7 on C8 equatorial; C12 on C11 equatorial	3.81
4	O1-N2-C4-C5 0°; C6-C7-C8-C9 110°; C10-C11-C12-C13 139°; C7 on C8 axial; C12 on C11 axial	23.90
5	O1-N2-C4-C5 179°; C6-C7-C8-C9 124°; C10-C11-C12-C13 144°	28.68

## O=[N+]([O-])c1ccc([C@H]2CC[C@@H](Cl)CC2)cc1

conformer	shape	ΔE (kJ/mol)
1	O1-N2-C4-C5 0°; C6-C7-C8-C9 118°; C7 on C8 equatorial; Cl12 on C11 axial	0.00
2	O1-N2-C4-C5 178°; C6-C7-C8-C9 3°; C7 on C8 axial; Cl12 on C11 equatorial	11.66
3	O1-N2-C4-C5 0°; C6-C7-C8-C9 -64°; C7 on C8 axial; Cl12 on C11 equatorial	17.43
4	O1-N2-C4-C5 1°; C6-C7-C8-C9 126°	28.85
5	O1-N2-C4-C5 180°; C6-C7-C8-C9 101°	29.73

## O=[N+]([O-])c1ccc([C@H]2CC[C@@H]([N+](=O)[O-])CC2)cc1

conformer	shape	ΔE (kJ/mol)
1	O1-N2-C4-C5 -180°; C6-C7-C8-C9 -62°; C10-C11-N12-O13 65°; C7 on C8 equatorial; N12 on C11 axial	0.00
2	O1-N2-C4-C5 2°; C6-C7-C8-C9 -62°; C10-C11-N12-O13 -113°	21.23
3	O1-N2-C4-C5 -1°; C6-C7-C8-C9 113°; C10-C11-N12-O13 58°	21.30
4	O1-N2-C4-C5 179°; C6-C7-C8-C9 90°; C10-C11-N12-O13 57°	22.28

## O=[N+]([O-])c1ccc([C@H]2CC[C@H]([N+](=O)[O-])CC2)cc1

conformer	shape	ΔE (kJ/mol)
1	O1-N2-C4-C5 0°; C6-C7-C8-C9 -62°; C10-C11-N12-O13 118°; C7 on C8 equatorial; N12 on C11 equatorial	0.00
2	O1-N2-C4-C5 -179°; C6-C7-C8-C9 -64°; C10-C11-N12-O13 -17°	24.28
3	O1-N2-C4-C5 -180°; C6-C7-C8-C9 -39°; C10-C11-N12-O13 -56°	26.61
4	O1-N2-C4-C5 -1°; C6-C7-C8-C9 112°; C10-C11-N12-O13 98°	27.30

## OB(O)[C@H]1CC[C@@H](C(F)(F)F)CC1

conformer	shape	ΔE (kJ/mol)
1	H14-O1-B2-O3 -179°; O1-B2-O3-H15 0°; O1-B2-C4-C5 -132°; C6-C7-C8-F9 -177°; B2 on C4 equatorial; C8 on C7 axial	0.00
2	H14-O1-B2-O3 1°; O1-B2-O3-H15 -179°; O1-B2-C4-C5 64°; C6-C7-C8-F9 -175°; B2 on C4 equatorial; C8 on C7 axial	0.02
3	H14-O1-B2-O3 -179°; O1-B2-O3-H15 179°; O1-B2-C4-C5 -177°; C6-C7-C8-F9 -176°; B2 on C4 equatorial; C8 on C7 axial	10.61

## OB(O)[C@H]1CC[C@H](C(F)(F)F)CC1

conformer	shape	ΔE (kJ/mol)
1	H14-O1-B2-O3 -1°; O1-B2-O3-H15 -179°; O1-B2-C4-C5 49°; C6-C7-C8-F9 59°; B2 on C4 equatorial; C8 on C7 equatorial	0.00
2	H14-O1-B2-O3 -179°; O1-B2-O3-H15 0°; O1-B2-C4-C5 110°; C6-C7-C8-F9 59°; B2 on C4 equatorial; C8 on C7 equatorial	1.34